Calculated enthalpies of isomers (gas phase, 298.15 K)

**C11H17ClN6O3SSi (±0.3 kcal/mol)**

| isomer | enthalpy above the lowest of these (kcal/mol) |
| --- | --- |
| C[Si@@](CCl)(CNO)c1ncc(CC[C@@H](c2cnsn2)[N+](=O)[O-])[nH]1 | 0.0 |
| C[Si@@](CCl)(CNO)c1ncc(CC[C@H](c2cnsn2)[N+](=O)[O-])[nH]1 | 1.3 |

**C11H12N2O (±0.2 kcal/mol)**

| isomer | enthalpy above the lowest of these (kcal/mol) |
| --- | --- |
| N#CCC/C(Cc1ccccc1)=N\O | 0.0 |
| N#CCC/C(Cc1ccccc1)=N/O | 0.7 |

**C9H8N2O4 (±0.2 kcal/mol)**

| isomer | enthalpy above the lowest of these (kcal/mol) |
| --- | --- |
| O=C(O)C/N=C/c1ccc([N+](=O)[O-])cc1 | 0.0 |
| O=C(O)C/N=C\c1ccc([N+](=O)[O-])cc1 | 4.5 |

**C9H19FN4OS2 (±0.3 kcal/mol)**

| isomer | enthalpy above the lowest of these (kcal/mol) |
| --- | --- |
| CS[C@@]12S[C@@H](OCF)NC[C@H]1CNC[C@@H]2NN | 0.0 |
| CS[C@@]12S[C@@H](OCF)NC[C@@H]1CNC[C@@H]2NN | 1.7 |
| CS[C@@]12S[C@@H](OCF)NC[C@@H]1CNC[C@H]2NN | 3.3 |
| CS[C@@]12S[C@@H](OCF)NC[C@H]1CNC[C@H]2NN | 3.4 |

**C14H15FO2Si (±0.8 kcal/mol)**

| isomer | enthalpy above the lowest of these (kcal/mol) |
| --- | --- |
| COc1ccc([SiH2]OCc2ccc(F)cc2)cc1 | 0.0 |
| COc1ccc(CO[SiH2]c2ccc(F)cc2)cc1 | 0.0 |

**C7H12FNO (±0.2 kcal/mol)**

| isomer | enthalpy above the lowest of these (kcal/mol) |
| --- | --- |
| C=C(F)CO/C=C/N(C)C | 0.0 |
| C=C(F)CO/C=C\N(C)C | 0.4 |

**C15H25N7O2 (±1 kcal/mol)**

| isomer | enthalpy above the lowest of these (kcal/mol) |
| --- | --- |
| O=C(Cc1nnn[nH]1)[C@@H]1CCC[C@@H](C(=O)N[C@@H]2CCCCNC2)N1 | 0.0 |
| CC(C)(CC(=O)N[C@@H]1O[C@@]2(NN)C[C@H]3CCN[C@H]3[C@@H]12)c1nnc[nH]1 | 7.0 |
| CNCN(c1ccncn1)[C@@H]1CN[C@H]2CNCCC[C@@H]2[C@H]1[N+](=O)[O-] | 54.0 |

**C13H18N4O4S2 (±0.3 kcal/mol)**

| isomer | enthalpy above the lowest of these (kcal/mol) |
| --- | --- |
| CSc1ncc([C@@H](CO)O[C@H](C)COc2ncsn2)c(CO)n1 | 0.0 |
| CSc1ncc([C@@H](CO)O[C@@H](C)COc2ncsn2)c(CO)n1 | 0.7 |